## Conformers (computed, gas phase, atoms numbered as in the SMILES, hydrogens last, ±0.4 kJ/mol)

### CC(=O)N[C@@H]1CCC(=O)[C@H](C(=O)O)C1

{"conformer": "1", "shape": "C1-C2-N4-C5 177°; C2-N4-C5-C6 -78°; C8-C10-C11-O12 -98°; C10-C11-O13-H25 -176°", "delta_e_kj_per_mol": 0.0}
{"conformer": "2", "shape": "C1-C2-N4-C5 -175°; C2-N4-C5-C6 -150°; C8-C10-C11-O12 -178°; C10-C11-O13-H25 -1°; hydrogen bond O13-H···O9 1.71 Å", "delta_e_kj_per_mol": 2.7}
{"conformer": "3", "shape": "C1-C2-N4-C5 176°; C2-N4-C5-C6 -78°; C8-C10-C11-O12 97°; C10-C11-O13-H25 176°", "delta_e_kj_per_mol": 4.6}
{"conformer": "4", "shape": "C1-C2-N4-C5 -176°; C2-N4-C5-C6 -159°; C8-C10-C11-O12 97°; C10-C11-O13-H25 176°", "delta_e_kj_per_mol": 4.9}
{"conformer": "5", "shape": "C1-C2-N4-C5 176°; C2-N4-C5-C6 64°; C8-C10-C11-O12 176°; C10-C11-O13-H25 2°; hydrogen bond O13-H···O9 1.71 Å", "delta_e_kj_per_mol": 5.6}

### CC(=O)N[C@@H]1CCC(=O)[C@@H](C(C)(C)C)C1

{"conformer": "1", "shape": "C1-C2-N4-C5 178°; C2-N4-C5-C6 -164°; C8-C10-C11-C12 -173°", "delta_e_kj_per_mol": 0.0}
{"conformer": "2", "shape": "C1-C2-N4-C5 -176°; C2-N4-C5-C6 -76°; C8-C10-C11-C12 65°", "delta_e_kj_per_mol": 0.5}
{"conformer": "3", "shape": "C1-C2-N4-C5 -179°; C2-N4-C5-C6 -165°; C8-C10-C11-C12 53°", "delta_e_kj_per_mol": 8.8}
{"conformer": "4", "shape": "C1-C2-N4-C5 -178°; C2-N4-C5-C6 69°; C8-C10-C11-C12 -60°", "delta_e_kj_per_mol": 12.2}

### CC(=O)N[C@@H]1CCC(=O)[C@H](C(C)(C)C)C1

{"conformer": "1", "shape": "C1-C2-N4-C5 -177°; C2-N4-C5-C6 -159°; C8-C10-C11-C12 174°", "delta_e_kj_per_mol": 0.0}
{"conformer": "2", "shape": "C1-C2-N4-C5 176°; C2-N4-C5-C6 -79°; C8-C10-C11-C12 174°", "delta_e_kj_per_mol": 0.7}
{"conformer": "3", "shape": "C1-C2-N4-C5 -178°; C2-N4-C5-C6 62°; C8-C10-C11-C12 58°", "delta_e_kj_per_mol": 8.7}
{"conformer": "4", "shape": "C1-C2-N4-C5 177°; C2-N4-C5-C6 64°; C8-C10-C11-C12 -66°", "delta_e_kj_per_mol": 8.8}
{"conformer": "5", "shape": "C1-C2-N4-C5 12°; C2-N4-C5-C6 -151°; C8-C10-C11-C12 57°", "delta_e_kj_per_mol": 12.9}